## Bond lengths and angles (calculated, gas phase, atoms numbered as in the SMILES, hydrogens last)

### O=Cc1oncc1COCN1CCC[C@H](OCc2cnccn2)C1

bond,length (Å)
O1=C2,1.212
C2-C3,1.466
C3:O4,1.350
O4:N5,1.382
N5:C6,1.310
C6:C7,1.419
C7-C8,1.496
C8-O9,1.417
O9-C10,1.432
C10-N11,1.428
N11-C12,1.459
C12-C13,1.519
C13-C14,1.526
C14-C15,1.520
C15-O16,1.426
O16-C17,1.408
C17-C18,1.500
C18:C19,1.393
C19:N20,1.335
N20:C21,1.333
C21:C22,1.390
C22:N23,1.332
C15-C24,1.523
C7:C3,1.363
C24-N11,1.456
N23:C18,1.335

angle,value (degrees)
O1-C2-C3,121.8
C2-C3-O4,116.8
C2-C3-C7,132.7
O4-C3-C7,110.5
C3-O4-N5,108.6
O4-N5-C6,105.9
N5-C6-C7,112.3
C6-C7-C8,127.2
C6-C7-C3,102.7
C8-C7-C3,130.2
C7-C8-O9,110.2
C8-O9-C10,116.4
O9-C10-N11,116.8
C10-N11-C12,113.2

### O=Cc1sc(N[C@H]2NC[C@H]3CCS[C@@H]32)cc1C(=O)[C@@H]1CCCN1

bond,length (Å)
O1=C2,1.217
C2-C3,1.462
C3:S4,1.726
S4:C5,1.722
C5-N6,1.383
N6-C7,1.448
C7-N8,1.488
N8-C9,1.488
C9-C10,1.518
C10-C11,1.512
C11-C12,1.539
C12-S13,1.850
S13-C14,1.803
C5:C15,1.374
C15:C16,1.421
C16-C17,1.489
C17=O18,1.216
C17-C19,1.524
C19-C20,1.553
C20-C21,1.531
C21-C22,1.518
C22-N23,1.465
C16:C3,1.384
N23-C19,1.458
C14-C7,1.511
C14-C10,1.516

angle,value (degrees)
O1-C2-C3,121.6
C2-C3-S4,117.0
C2-C3-C16,131.5
S4-C3-C16,111.4
C3-S4-C5,91.6
S4-C5-N6,120.9
S4-C5-C15,112.2
N6-C5-C15,126.8
C5-N6-C7,117.3
N6-C7-N8,110.9
N6-C7-C14,113.0
N8-C7-C14,103.1
C7-N8-C9,108.9
N8-C9-C10,102.1

### O=Cc1sc(N[C@H]2NC[C@@H]3CCS[C@H]32)cc1C(=O)[C@H]1CCCN1

bond,length (Å)
O1=C2,1.217
C2-C3,1.460
C3:S4,1.727
S4:C5,1.724
C5-N6,1.371
N6-C7,1.453
C7-N8,1.475
N8-C9,1.490
C9-C10,1.518
C10-C11,1.512
C11-C12,1.539
C12-S13,1.850
S13-C14,1.802
C5:C15,1.379
C15:C16,1.422
C16-C17,1.488
C17=O18,1.216
C17-C19,1.524
C19-C20,1.552
C20-C21,1.531
C21-C22,1.518
C22-N23,1.465
C16:C3,1.382
N23-C19,1.457
C14-C7,1.520
C14-C10,1.520

angle,value (degrees)
O1-C2-C3,121.7
C2-C3-S4,117.3
C2-C3-C16,131.2
S4-C3-C16,111.4
C3-S4-C5,91.7
S4-C5-N6,120.5
S4-C5-C15,111.9
N6-C5-C15,127.5
C5-N6-C7,118.4
N6-C7-N8,113.9
N6-C7-C14,110.4
N8-C7-C14,100.5
C7-N8-C9,109.9
N8-C9-C10,103.6

### O=Cn1c(/N=C/c2nsc(CO)n2)cnc1NCn1cncn1

bond,length (Å)
O1=C2,1.208
C2-N3,1.387
N3:C4,1.414
C4-N5,1.371
N5=C6,1.280
C6-C7,1.459
C7:N8,1.318
N8:S9,1.645
S9:C10,1.716
C10-C11,1.500
C11-O12,1.402
C10:N13,1.303
C4:C14,1.365
C14:N15,1.382
N15:C16,1.311
C16-N17,1.357
N17-C18,1.435
C18-N19,1.448
N19:C20,1.346
C20:N21,1.318
N21:C22,1.360
C22:N23,1.320
C16:N3,1.381
N23:N19,1.354
N13:C7,1.371

angle,value (degrees)
O1-C2-N3,122.9
C2-N3-C4,126.3
C2-N3-C16,127.7
C4-N3-C16,106.0
N3-C4-N5,117.9
N3-C4-C14,104.9
N5-C4-C14,137.3
C4-N5-C6,119.9
N5-C6-C7,120.8
C6-C7-N8,118.5
C6-C7-N13,122.4
N8-C7-N13,119.0
C7-N8-S9,107.7
N8-S9-C10,92.7

### O=Cn1c(/N=C\c2nsc(CO)n2)cnc1NCn1cncn1

bond,length (Å)
O1=C2,1.210
C2-N3,1.384
N3:C4,1.429
C4-N5,1.358
N5=C6,1.284
C6-C7,1.464
C7:N8,1.319
N8:S9,1.642
S9:C10,1.713
C10-C11,1.491
C11-O12,1.414
C10:N13,1.302
C4:C14,1.375
C14:N15,1.378
N15:C16,1.311
C16-N17,1.356
N17-C18,1.434
C18-N19,1.448
N19:C20,1.345
C20:N21,1.319
N21:C22,1.360
C22:N23,1.320
C16:N3,1.375
N23:N19,1.354
N13:C7,1.376

angle,value (degrees)
O1-C2-N3,123.1
C2-N3-C4,126.6
C2-N3-C16,127.1
C4-N3-C16,106.3
N3-C4-N5,115.1
N3-C4-C14,103.9
N5-C4-C14,141.0
C4-N5-C6,130.8
N5-C6-C7,132.4
C6-C7-N8,125.6
C6-C7-N13,116.0
N8-C7-N13,118.4
C7-N8-S9,108.3
N8-S9-C10,92.3

### O=Cn1cc(CN[C@H]2CN[C@H]3CCSC[C@H]32)nn1

bond,length (Å)
O1=C2,1.197
C2-N3,1.404
N3:C4,1.362
C4:C5,1.363
C5-C6,1.487
C6-N7,1.458
N7-C8,1.450
C8-C9,1.539
C9-N10,1.474
N10-C11,1.472
C11-C12,1.520
C12-C13,1.522
C13-S14,1.805
S14-C15,1.804
C15-C16,1.523
C5:N17,1.378
N17:N18,1.288
N18:N3,1.358
C16-C8,1.544
C16-C11,1.534

angle,value (degrees)
O1-C2-N3,122.5
C2-N3-C4,129.7
C2-N3-N18,119.4
C4-N3-N18,110.9
N3-C4-C5,104.1
C4-C5-C6,131.6
C4-C5-N17,108.3
C6-C5-N17,120.1
C5-C6-N7,109.8
C6-N7-C8,113.0
N7-C8-C9,111.4
N7-C8-C16,118.8
C9-C8-C16,103.2
C8-C9-N10,106.6